# Conformers (calculated, isolated molecules, atoms numbered as in the SMILES, hydrogens last, from a machine-learned potential, ±0.4 kJ/mol)

## CO[C@]1(O)CC[C@](F)(OCc2ccnc(CCO)c2)C[C@H](Br)N1

conformer: shape, energy above the lowest (kJ/mol)
- 1: C1-O2-C3-O4 -50°; O2-C3-O4-H27 76°; C6-C7-O9-C10 53°; C7-O9-C10-C11 158°; O9-C10-C11-C12 152°; hydrogen bond O18-H···N14 2.02 Å, 0.00
- 2: C1-O2-C3-O4 -48°; O2-C3-O4-H27 -69°; C6-C7-O9-C10 53°; C7-O9-C10-C11 155°; O9-C10-C11-C12 -46°; hydrogen bond O18-H···N14 2.02 Å, 0.26
- 3: C1-O2-C3-O4 60°; O2-C3-O4-H27 64°; C6-C7-O9-C10 163°; C7-O9-C10-C11 -94°; O9-C10-C11-C12 -29°; hydrogen bond O18-H···N14 2.02 Å, 9.79
- 4: C1-O2-C3-O4 -70°; O2-C3-O4-H27 -54°; C6-C7-O9-C10 74°; C7-O9-C10-C11 94°; O9-C10-C11-C12 24°; hydrogen bond O18-H···N14 2.02 Å, 13.31

## CO[C@]1(O)CC[C@](F)(OCc2ccnc(CCO)c2)C[C@@H](Br)N1

- 1: C1-O2-C3-O4 -56°; O2-C3-O4-H27 74°; C6-C7-O9-C10 59°; C7-O9-C10-C11 -102°; O9-C10-C11-C12 129°; hydrogen bond O18-H···N14 2.03 Å, 0.00
- 2: C1-O2-C3-O4 -46°; O2-C3-O4-H27 86°; C6-C7-O9-C10 54°; C7-O9-C10-C11 -99°; O9-C10-C11-C12 -49°, 5.07
- 3: C1-O2-C3-O4 58°; O2-C3-O4-H27 95°; C6-C7-O9-C10 176°; C7-O9-C10-C11 96°; O9-C10-C11-C12 41°, 6.36
- 4: C1-O2-C3-O4 59°; O2-C3-O4-H27 94°; C6-C7-O9-C10 160°; C7-O9-C10-C11 -94°; O9-C10-C11-C12 -31°; hydrogen bond O18-H···N14 2.01 Å, 16.13
- 5: C1-O2-C3-O4 59°; O2-C3-O4-H27 94°; C6-C7-O9-C10 -180°; C7-O9-C10-C11 98°; O9-C10-C11-C12 51°, 21.47

## CO[C@]1(O)CC[C@@](F)(OCc2ccnc(CCO)c2)C[C@H](Br)N1

- 1: C1-O2-C3-O4 -51°; O2-C3-O4-H27 81°; C6-C7-O9-C10 -178°; C7-O9-C10-C11 -96°; O9-C10-C11-C12 -37°; hydrogen bond O18-H···N14 2.01 Å, 0.00
- 2: C1-O2-C3-O4 -51°; O2-C3-O4-H27 75°; C6-C7-O9-C10 179°; C7-O9-C10-C11 -96°; O9-C10-C11-C12 145°; hydrogen bond O18-H···N14 2.02 Å, 1.74
- 3: C1-O2-C3-O4 -54°; O2-C3-O4-H27 -65°; C6-C7-O9-C10 -179°; C7-O9-C10-C11 175°; O9-C10-C11-C12 -109°; hydrogen bond O18-H···N14 2.04 Å, 8.11
- 4: C1-O2-C3-O4 -55°; O2-C3-O4-H27 -66°; C6-C7-O9-C10 -173°; C7-O9-C10-C11 94°; O9-C10-C11-C12 -159°; hydrogen bond O18-H···N14 2.03 Å, 10.20
- 5: C1-O2-C3-O4 -56°; O2-C3-O4-H27 -65°; C6-C7-O9-C10 -179°; C7-O9-C10-C11 175°; O9-C10-C11-C12 -83°, 16.38

## CO[C@]1(O)CC[C@@](F)(OCc2ccnc(CCO)c2)C[C@@H](Br)N1

- 1: C1-O2-C3-O4 52°; O2-C3-O4-H27 73°; C6-C7-O9-C10 179°; C7-O9-C10-C11 -93°; O9-C10-C11-C12 153°; hydrogen bond O18-H···N14 2.02 Å, 0.00
- 2: C1-O2-C3-O4 50°; O2-C3-O4-H27 74°; C6-C7-O9-C10 178°; C7-O9-C10-C11 161°; O9-C10-C11-C12 -45°, 11.32
- 3: C1-O2-C3-O4 67°; O2-C3-O4-H27 58°; C6-C7-O9-C10 -178°; C7-O9-C10-C11 -95°; O9-C10-C11-C12 150°; hydrogen bond O18-H···N14 2.03 Å, 11.49
- 4: C1-O2-C3-O4 -163°; O2-C3-O4-H27 22°; C6-C7-O9-C10 -178°; C7-O9-C10-C11 166°; O9-C10-C11-C12 179°; hydrogen bond O18-H···N14 2.02 Å, 16.46
- 5: C1-O2-C3-O4 -56°; O2-C3-O4-H27 74°; C6-C7-O9-C10 -177°; C7-O9-C10-C11 169°; O9-C10-C11-C12 -148°, 17.36

## OCC/C=C(/CCl)C1CC1

- 1: H11-O1-C2-C3 -57°; O1-C2-C3-C4 63°; C2-C3-C4-C5 -103°; C4-C5-C6-Cl7 -113°; C4-C5-C8-C9 -126°, 0.00
- 2: H11-O1-C2-C3 -57°; O1-C2-C3-C4 62°; C2-C3-C4-C5 -115°; C4-C5-C6-Cl7 -95°; C4-C5-C8-C9 71°, 4.09
- 3: H11-O1-C2-C3 -176°; O1-C2-C3-C4 64°; C2-C3-C4-C5 127°; C4-C5-C6-Cl7 114°; C4-C5-C8-C9 50°, 4.49
- 4: H11-O1-C2-C3 -179°; O1-C2-C3-C4 62°; C2-C3-C4-C5 120°; C4-C5-C6-Cl7 -115°; C4-C5-C8-C9 -124°, 5.04
- 5: H11-O1-C2-C3 74°; O1-C2-C3-C4 -60°; C2-C3-C4-C5 -102°; C4-C5-C6-Cl7 -115°; C4-C5-C8-C9 -128°, 6.00